Reaction enthalpies from bond strengths, calculated (isolated molecules, 298.15 K, bond dissociation enthalpies in kJ/mol, from a machine-learned potential, ±2 kJ/mol)

Fc1ccc(OC(F)(F)F)nn1 + hydrogen fluoride (F) → Fc1ccc(F)nn1 + OC(F)(F)F: ΔH 0.6 kJ/mol
  broken: C-O in Fc1ccc(OC(F)(F)F)nn1 454.7, F-H in hydrogen fluoride (F) 570.3
  formed: C-F in Fc1ccc(F)nn1 524.3, O-H in OC(F)(F)F 500.1